Enthalpies of isomers (calculated, gas phase, 298.15 K)

C19H22N4S (±1.4 kJ/mol):

isomer: relative enthalpy (kJ/mol)
C(=C/[C@@H]1CCS[C@H]2CC[C@@H]3CCC[C@]312)/c1ncnc2ccnnc12: 0.0
C(=C/[C@@H]1CCS[C@@H]2CC[C@@H]3CCC[C@]312)/c1ncnc2ccnnc12: 1.6
C(=C/[C@@H]1CCS[C@H]2CC[C@H]3CCC[C@]312)/c1ncnc2ccnnc12: 48.5
C(=C/[C@@H]1CCS[C@@H]2CC[C@@H]3CCC[C@@]312)/c1ncnc2ccnnc12: 58.1

C8H12O2 (±1.9 kJ/mol):

CC(C)(C)C#CCC(=O)O: 0.0
C#C[C@@H](C)CCOC(C)=O: 41.3
C#C[C@@H](C)CCC(=O)OC: 50.0
C#CCC[C@@H](C)C(=O)OC: 52.1
COCCC#CCC(C)=O: 131.5
COCC(=C=O)C1CCC1: 134.5
COCC#CCCC(C)=O: 137.6
COC(=C=O)CC1CCC1: 171.9

C8H14O2S (±0.9 kJ/mol):

C1C[C@@H]2CSOCC[C@@H]2CO1: 0.0
C1C[C@@H]2CSOCC[C@H]2CO1: 9.1

C6H8BrNO4S3 (±1 kJ/mol):

C=C[C@@H]1S[C@H]([N+](=O)[O-])[C@@](Br)(S(C)(=O)=O)S1: 0.0
C=C[C@@H]1S[C@@H]([N+](=O)[O-])[C@](Br)(S(C)(=O)=O)S1: 1.1
C=C[C@@H]1S[C@@H]([N+](=O)[O-])[C@@](Br)(S(C)(=O)=O)S1: 11.2
C=C[C@@H]1S[C@H]([N+](=O)[O-])[C@](Br)(S(C)(=O)=O)S1: 14.0

C7H6F3NO3 (±1 kJ/mol):

C#CC/C=N\OC(=O)COC(F)(F)F: 0.0
C#CC/C=N/OC(=O)COC(F)(F)F: 1.9

C10H19Cl (±0.9 kJ/mol):

CC(C)(C)[C@@H]1CCCC[C@@H]1Cl: 0.0
CC(C)(C)[C@@H]1CCCC[C@H]1Cl: 10.2

C3H8N2O2S (±1.5 kJ/mol):

NC(=O)[C@@](N)(O)CS: 0.0
NCNC(=O)OCS: 41.2
NCN[C@@H](S)C(=O)O: 69.7
O=[N+]([O-])NCCCS: 392.4

C16H23FN4O2 (±4 kJ/mol):

Cc1cc(C(N)=O)ccc1C(=O)C[C@@H]1CNC[C@H]([C@@H](N)F)[C@@H]1N: 0.0
C=CNC(=O)c1ccc(OCCC[C@@H](F)[C@@H]2CCNCN2)cn1: 143.8
O[C@@]1(CNC2CCCC2)CC[C@@H](F)[C@@H](/N=C/c2cnccn2)O1: 167.9
CCC(C)(C)c1nccn1[C@@H](O)[C@H](OC)c1cc(C)c(F)nn1: 208.8